**Computed tautomeric equilibria (isolated molecules, 298.15 K, ±0.03 eV)**

| tautomer A | tautomer B | ΔH (A to B) (eV) | ΔG (A to B) (eV) |
| --- | --- | --- | --- |
| N=c1ccc2ccc(C(=O)O)[nH]c-2c1 | Nc1ccc2ccc(C(=O)O)nc2c1 | -1.101 | -1.090 |